# Bond strengths of C#Cc1ccc(Br)s1 (computed, isolated molecules, 298.15 K, ±1.9 kJ/mol)

bond  radicals formed         bond dissociation enthalpy (kJ/mol)
C-C   [C]#C + Brc1cc[c]s1     602.9
C-Br  C#Cc1cc[c]s1 + [Br]     348.5
C-H   [C]#Cc1ccc(Br)s1 + [H]  528.4
C-H   C#Cc1[c]cc(Br)s1 + [H]  487.0
C-H   C#Cc1c[c]c(Br)s1 + [H]  489.9